Conformers (computed, gas phase, atoms numbered as in the SMILES, hydrogens last, ±0.4 kJ/mol)

NCc1nc[nH]c1CCC[C@@H]1NCC[C@H](CCO)N1

conformer: shape | energy above the lowest (kJ/mol)
- 1: H20-N1-C2-C3 42°; N1-C2-C3-N4 64°; N6-C7-C8-C9 111°; C7-C8-C9-C10 173°; C8-C9-C10-C11 -93°; C10 on C11 equatorial; C16 on C15 equatorial; hydrogen bond O18-H···N1 1.98 Å | 0.00
- 2: H20-N1-C2-C3 166°; N1-C2-C3-N4 -63°; N6-C7-C8-C9 -80°; C7-C8-C9-C10 58°; C8-C9-C10-C11 61°; C10 on C11 equatorial; C16 on C15 equatorial; hydrogen bond N6-H···N12 2.03 Å | 6.43
- 3: H20-N1-C2-C3 165°; N1-C2-C3-N4 -70°; N6-C7-C8-C9 54°; C7-C8-C9-C10 49°; C8-C9-C10-C11 53°; C10 on C11 equatorial; C16 on C15 equatorial; hydrogen bond O18-H···N19 2.19 Å | 8.06
- 4: H20-N1-C2-C3 176°; N1-C2-C3-N4 86°; N6-C7-C8-C9 81°; C7-C8-C9-C10 -173°; C8-C9-C10-C11 58°; C10 on C11 equatorial; C16 on C15 equatorial; hydrogen bond N6-H···O18 2.02 Å; hydrogen bond O18-H···N19 1.91 Å | 10.43
- 5: H20-N1-C2-C3 -50°; N1-C2-C3-N4 62°; N6-C7-C8-C9 59°; C7-C8-C9-C10 54°; C8-C9-C10-C11 53°; C10 on C11 equatorial; C16 on C15 equatorial | 21.52

CC(=O)N[C@@H]1CCN1

- 1: C1-C2-N4-C5 -177°; C2-N4-C5-C6 -128° | 0.00
- 2: C1-C2-N4-C5 10°; C2-N4-C5-C6 -143° | 10.50
- 3: C1-C2-N4-C5 177°; C2-N4-C5-C6 165° | 12.71
- 4: C1-C2-N4-C5 179°; C2-N4-C5-C6 50° | 12.97
- 5: C1-C2-N4-C5 11°; C2-N4-C5-C6 -175° | 18.09

NC(=O)c1cccc(/C=C/C(F)(F)F)c1

- 1: H16-N1-C2-O3 -160°; N1-C2-C4-C5 19°; C7-C8-C9-C10 -175°; C9-C10-C11-F12 -1° | 0.00
- 2: H16-N1-C2-O3 -160°; N1-C2-C4-C5 20°; C7-C8-C9-C10 -11°; C9-C10-C11-F12 122° | 0.50
- 3: H16-N1-C2-O3 158°; N1-C2-C4-C5 159°; C7-C8-C9-C10 166°; C9-C10-C11-F12 121° | 0.96